# Calculated conformers of NN[C@H]1CCNC[C@@H]2C[C@H](SCc3cccnn3)C[C@@H]21 (gas phase, atoms numbered as in the SMILES, hydrogens last, ±0.4 kJ/mol)

| conformer | shape | relative energy (kJ/mol) |
| --- | --- | --- |
| 1 | H21-N1-N2-C3 88°; N1-N2-C3-C4 149°; C9-C10-S11-C12 -67°; C10-S11-C12-C13 -78°; S11-C12-C13-C14 -52° | 0.0 |
| 2 | H21-N1-N2-C3 -89°; N1-N2-C3-C4 -68°; C9-C10-S11-C12 91°; C10-S11-C12-C13 -59°; S11-C12-C13-C14 -71° | 0.1 |
| 3 | H21-N1-N2-C3 -149°; N1-N2-C3-C4 -61°; C9-C10-S11-C12 -44°; C10-S11-C12-C13 -63°; S11-C12-C13-C14 -64° | 7.6 |
| 4 | H21-N1-N2-C3 -92°; N1-N2-C3-C4 62°; C9-C10-S11-C12 170°; C10-S11-C12-C13 66°; S11-C12-C13-C14 64° | 8.5 |
| 5 | H21-N1-N2-C3 -156°; N1-N2-C3-C4 73°; C9-C10-S11-C12 65°; C10-S11-C12-C13 175°; S11-C12-C13-C14 67° | 11.7 |